Proton affinities of 3-dimethylphosphinopyridine (CP(C)c1cccnc1), computed (gas phase, 298.15 K, from a machine-learned potential, ±2 kJ/mol)

ion formed: atom | proton affinity (kJ/mol)
CP(C)c1ccc[nH+]c1: N | 944
C[PH+](C)c1cccnc1: P | 943